## Isomers, calculated (gas phase, 298.15 K, from a machine-learned potential, ±0.2 kcal/mol)

### C8H13NO2

| isomer | relative enthalpy (kcal/mol) |
| --- | --- |
| C=C[C@H](C)C[C@H](C=C)[N+](=O)[O-] | 0.6 |
| C=C[C@H](C)C[C@@H](C=C)[N+](=O)[O-] | 0.0 |

### C9H10F3NO

| isomer | relative enthalpy (kcal/mol) |
| --- | --- |
| C=C[C@H](N/C=C/C#CC)OC(F)(F)F | 2.8 |
| C=C[C@H](N/C=C\C#CC)OC(F)(F)F | 0.0 |